**Computed acidities of O=C(O)C1CC(F)CCC1=O (isolated molecules, 298.15 K, from a machine-learned potential, ±0.5 kcal/mol)**

| ion formed | atom | deprotonation enthalpy (kcal/mol) |
| --- | --- | --- |
| O=C(O)[C-]1CC(F)CCC1=O | C | 327.4 |
| O=C([O-])C1CC(F)CCC1=O | O | 331.2 |